**Electron affinities of radicals (computed, isolated molecules, 298.15 K, from a machine-learned potential, ±0.02 eV)**

radical: anion, electron affinity (eV)
C[C](C)C(N)=O: C[C-](C)C(N)=O, 1.184
CC(C)C([NH])=O: CC(C)C([NH-])=O, 2.824
[CH2]C(=O)NCC(=O)NCBr: [CH2-]C(=O)NCC(=O)NCBr, 2.295
CC(=O)[N]CC(=O)NCBr: CC(=O)[N-]CC(=O)NCBr, 3.544
CC(=O)N[CH]C(=O)NCBr: CC(=O)N[CH-]C(=O)NCBr, 2.037
CC(=O)NCC(=O)[N]CBr: CC(=O)NCC(=O)[N-]CBr, 3.638
N#C[CH]C(=O)C=CCC(F)(F)F: N#C[CH-]C(=O)C=CCC(F)(F)F, 3.235
[NH]C(CF)C[N+](=O)[O-]: [NH-]C(CF)C[N+](=O)[O-], 1.863
[O]c1ccc(C(F)(F)F)nn1: [O-]c1ccc(C(F)(F)F)nn1, 3.706
NCC[N]S(=O)(=O)CF: NCC[N-]S(=O)(=O)CF, 3.399
NCCNS(=O)(=O)[CH]F: NCCNS(=O)(=O)[CH-]F, 2.105